# Calculated bond lengths and angles (isolated molecules, atoms numbered as in the SMILES, hydrogens last)

## C=CCC/C(=N\COC(F)(F)F)OC

| bond | length (Å) |
| --- | --- |
| C1=C2 | 1.332 |
| C2-C3 | 1.496 |
| C3-C4 | 1.536 |
| C4-C5 | 1.499 |
| C5=N6 | 1.275 |
| N6-C7 | 1.428 |
| C7-O8 | 1.452 |
| O8-C9 | 1.334 |
| C9-F10 | 1.323 |
| C9-F11 | 1.341 |
| C9-F12 | 1.338 |
| C5-O13 | 1.339 |
| O13-C14 | 1.429 |

| angle | value (degrees) |
| --- | --- |
| C1-C2-C3 | 123.9 |
| C2-C3-C4 | 111.1 |
| C3-C4-C5 | 111.3 |
| C4-C5-N6 | 129.5 |
| C4-C5-O13 | 110.6 |
| N6-C5-O13 | 119.8 |
| C5-N6-C7 | 117.9 |
| N6-C7-O8 | 108.5 |
| C7-O8-C9 | 115.3 |
| O8-C9-F10 | 108.4 |
| O8-C9-F11 | 112.7 |
| O8-C9-F12 | 112.9 |
| F10-C9-F11 | 108.0 |
| F10-C9-F12 | 108.3 |

## C=CCC/C(=N/Cc1ccc(C#N)cc1)OC

| bond | length (Å) |
| --- | --- |
| C1=C2 | 1.332 |
| C2-C3 | 1.497 |
| C3-C4 | 1.524 |
| C4-C5 | 1.501 |
| C5=N6 | 1.266 |
| N6-C7 | 1.450 |
| C7-C8 | 1.508 |
| C8:C9 | 1.392 |
| C9:C10 | 1.389 |
| C10:C11 | 1.394 |
| C11-C12 | 1.434 |
| C12#N13 | 1.158 |
| C11:C14 | 1.397 |
| C14:C15 | 1.385 |
| C5-O16 | 1.362 |
| O16-C17 | 1.423 |
| C15:C8 | 1.396 |

| angle | value (degrees) |
| --- | --- |
| C1-C2-C3 | 124.4 |
| C2-C3-C4 | 111.0 |
| C3-C4-C5 | 113.1 |
| C4-C5-N6 | 121.5 |
| C4-C5-O16 | 118.5 |
| N6-C5-O16 | 120.0 |
| C5-N6-C7 | 117.3 |
| N6-C7-C8 | 112.0 |
| C7-C8-C9 | 122.0 |
| C7-C8-C15 | 119.0 |
| C9-C8-C15 | 119.0 |
| C8-C9-C10 | 120.5 |
| C9-C10-C11 | 120.0 |
| C10-C11-C12 | 120.1 |

## C=CCC/C(=N\Cc1ccc(C#N)cc1)OC

| bond | length (Å) |
| --- | --- |
| C1=C2 | 1.332 |
| C2-C3 | 1.497 |
| C3-C4 | 1.536 |
| C4-C5 | 1.504 |
| C5=N6 | 1.269 |
| N6-C7 | 1.456 |
| C7-C8 | 1.509 |
| C8:C9 | 1.396 |
| C9:C10 | 1.385 |
| C10:C11 | 1.397 |
| C11-C12 | 1.434 |
| C12#N13 | 1.158 |
| C11:C14 | 1.394 |
| C14:C15 | 1.388 |
| C5-O16 | 1.348 |
| O16-C17 | 1.426 |
| C15:C8 | 1.392 |

| angle | value (degrees) |
| --- | --- |
| C1-C2-C3 | 124.5 |
| C2-C3-C4 | 112.5 |
| C3-C4-C5 | 112.3 |
| C4-C5-N6 | 130.1 |
| C4-C5-O16 | 109.9 |
| N6-C5-O16 | 119.9 |
| C5-N6-C7 | 119.1 |
| N6-C7-C8 | 112.3 |
| C7-C8-C9 | 120.4 |
| C7-C8-C15 | 120.6 |
| C9-C8-C15 | 119.0 |
| C8-C9-C10 | 120.7 |
| C9-C10-C11 | 119.7 |
| C10-C11-C12 | 119.9 |

## C=CCC/C(=N\Cc1ccc(Cl)cc1)OC

| bond | length (Å) |
| --- | --- |
| C1=C2 | 1.332 |
| C2-C3 | 1.497 |
| C3-C4 | 1.537 |
| C4-C5 | 1.506 |
| C5=N6 | 1.268 |
| N6-C7 | 1.450 |
| C7-C8 | 1.512 |
| C8:C9 | 1.392 |
| C9:C10 | 1.391 |
| C10:C11 | 1.387 |
| C11-Cl12 | 1.733 |
| C11:C13 | 1.389 |
| C13:C14 | 1.389 |
| C5-O15 | 1.349 |
| O15-C16 | 1.425 |
| C14:C8 | 1.395 |

| angle | value (degrees) |
| --- | --- |
| C1-C2-C3 | 123.7 |
| C2-C3-C4 | 112.6 |
| C3-C4-C5 | 112.1 |
| C4-C5-N6 | 129.6 |
| C4-C5-O15 | 110.2 |
| N6-C5-O15 | 120.1 |
| C5-N6-C7 | 119.5 |
| N6-C7-C8 | 111.2 |
| C7-C8-C9 | 120.5 |
| C7-C8-C14 | 120.8 |
| C9-C8-C14 | 118.7 |
| C8-C9-C10 | 121.2 |
| C9-C10-C11 | 118.9 |
| C10-C11-Cl12 | 119.5 |

## C=CCC/N=C(/CB(O)O)OC

| bond | length (Å) |
| --- | --- |
| C1=C2 | 1.332 |
| C2-C3 | 1.496 |
| C3-C4 | 1.524 |
| C4-N5 | 1.455 |
| N5=C6 | 1.271 |
| C6-C7 | 1.498 |
| C7-B8 | 1.592 |
| B8-O9 | 1.367 |
| B8-O10 | 1.346 |
| C6-O11 | 1.358 |
| O11-C12 | 1.423 |

| angle | value (degrees) |
| --- | --- |
| C1-C2-C3 | 124.6 |
| C2-C3-C4 | 112.2 |
| C3-C4-N5 | 109.6 |
| C4-N5-C6 | 118.9 |
| N5-C6-C7 | 121.7 |
| N5-C6-O11 | 118.9 |
| C7-C6-O11 | 119.4 |
| C6-C7-B8 | 116.3 |
| C7-B8-O9 | 115.3 |
| C7-B8-O10 | 124.0 |
| O9-B8-O10 | 120.6 |
| C6-O11-C12 | 119.6 |

## C=CCC/N=C(\CB(O)O)OC

| bond | length (Å) |
| --- | --- |
| C1=C2 | 1.332 |
| C2-C3 | 1.496 |
| C3-C4 | 1.531 |
| C4-N5 | 1.447 |
| N5=C6 | 1.263 |
| C6-C7 | 1.498 |
| C7-B8 | 1.586 |
| B8-O9 | 1.358 |
| B8-O10 | 1.361 |
| C6-O11 | 1.368 |
| O11-C12 | 1.427 |

| angle | value (degrees) |
| --- | --- |
| C1-C2-C3 | 124.4 |
| C2-C3-C4 | 112.3 |
| C3-C4-N5 | 110.1 |
| C4-N5-C6 | 121.1 |
| N5-C6-C7 | 131.6 |
| N5-C6-O11 | 119.0 |
| C7-C6-O11 | 109.4 |
| C6-C7-B8 | 114.3 |
| C7-B8-O9 | 122.9 |
| C7-B8-O10 | 117.8 |
| O9-B8-O10 | 119.3 |
| C6-O11-C12 | 115.7 |